Distorted molecules, calculated positions (Å) and forces (kcal/mol/Å, ±0.2). Atoms in the order of the SMILES, hydrogens last

# COCC/C=C\[SiH3]

Energy above the relaxed shape: 22.8 kcal/mol

atom x y z Fx Fy Fz
C1 0.190 0.262 -2.554 -14.1 5.8 29.4
O2 0.394 0.352 -1.186 -8.5 -13.4 76.7
C3 -0.354 1.399 -0.438 71.3 16.9 -95.0
C4 -0.167 1.220 1.012 -38.4 12.0 33.5
C5 -1.089 0.086 1.526 145.0 -29.1 -39.9
C6 -0.687 -1.197 1.548 6.1 8.4 -0.6
Si7 0.961 -1.914 1.031 8.7 7.3 4.0
H8 0.647 1.141 -2.925 8.1 20.2 -33.9
H9 0.732 -0.638 -2.833 -9.7 0.4 -12.2
H10 -0.895 0.278 -2.707 4.2 -9.2 -18.4
H11 0.254 2.308 -0.831 -34.5 -14.9 21.9
H12 -1.353 1.417 -0.868 -7.5 2.5 11.8
H13 -0.570 2.166 1.491 15.9 -19.9 -10.3
H14 0.911 1.152 1.232 -14.1 -7.2 1.3
H15 -1.983 0.373 1.794 -107.7 30.3 33.1
H16 -1.377 -1.933 1.909 -12.1 -6.9 3.6
H17 2.088 -0.929 1.048 -8.3 -4.7 0.0
H18 1.333 -2.996 1.995 -4.0 3.7 -4.2
H19 0.865 -2.499 -0.315 -0.3 -2.2 -0.9

# C=CCCC(OC)(OC)c1cccs1

Energy above the relaxed shape: 8.9 kcal/mol

atom x y z Fx Fy Fz
C1 -3.822 1.493 1.202 -4.7 18.3 -16.1
C2 -2.954 1.351 0.210 17.5 -40.8 27.5
C3 -1.807 0.354 0.262 -23.0 -11.3 -24.3
C4 -0.494 1.066 0.108 24.5 -2.2 48.6
C5 0.736 0.139 0.213 -19.2 -23.2 -26.7
O6 1.836 0.976 0.104 20.3 -6.2 6.0
C7 3.102 0.281 0.151 7.4 14.9 8.3
O8 0.745 -0.671 1.384 -3.1 19.0 -0.9
C9 0.723 0.092 2.593 -20.9 29.8 -24.5
C10 0.712 -0.883 -0.944 -3.9 -3.3 10.6
C11 0.834 -0.647 -2.288 7.8 34.3 5.8
C12 0.725 -1.810 -3.071 1.6 6.9 7.0
C13 0.506 -2.910 -2.311 -2.9 -51.2 -28.2
S14 0.435 -2.573 -0.671 0.9 12.9 20.5
H15 -3.771 0.945 2.097 4.7 -16.8 21.3
H16 -4.610 2.216 1.143 -7.3 5.6 -1.9
H17 -3.045 1.904 -0.670 -3.5 21.6 -28.7
H18 -1.899 -0.386 -0.585 -0.8 16.2 15.6
H19 -1.878 -0.251 1.168 4.1 4.9 1.8
H20 -0.434 1.602 -0.802 1.5 8.8 -25.2
H21 -0.354 1.831 0.903 -5.2 -8.6 -8.4
H22 3.201 -0.416 -0.699 -1.2 5.7 10.4
H23 3.870 1.088 0.078 -14.1 -17.0 0.5
H24 3.221 -0.249 1.126 -2.3 6.6 -19.0
H25 1.463 0.904 2.527 -5.8 -6.1 4.8
H26 -0.290 0.534 2.816 20.7 -9.5 -8.9
H27 0.956 -0.584 3.358 10.4 -19.7 24.9
H28 1.048 0.367 -2.683 -5.2 -18.9 5.9
H29 0.836 -1.820 -4.119 0.8 -1.7 -22.1
H30 0.422 -3.962 -2.704 0.8 31.2 15.4

# C=CCO[C@@H](C=C)SC

Energy above the relaxed shape: 209.5 kcal/mol

atom x y z Fx Fy Fz
C1 -1.231 -1.623 1.846 -361.1 -152.8 -150.5
C2 -0.364 -1.024 2.428 48.9 116.6 -70.3
C3 0.188 0.007 1.640 287.0 3.2 452.4
O4 -0.057 0.460 0.616 -157.9 143.1 -353.9
C5 0.191 -0.405 -0.320 64.6 73.9 -177.7
C6 -0.509 -0.338 -1.631 -16.9 57.9 128.3
C7 -1.564 0.402 -1.641 -74.7 141.5 15.3
S8 2.163 -0.160 -1.081 -22.8 -40.0 44.9
C9 2.042 1.529 -1.351 -65.3 -3.0 -119.9
H10 -1.951 -1.322 0.822 68.4 -3.6 54.9
H11 -2.131 -2.351 2.294 76.2 25.5 -10.2
H12 -0.129 -1.540 3.176 77.4 -56.1 159.7
H13 0.379 0.914 2.330 -21.6 -19.7 2.1
H14 1.397 -0.130 1.675 -31.9 -18.1 1.5
H15 0.250 -1.325 -0.062 15.1 -137.1 52.2
H16 -0.304 -0.941 -2.362 35.9 -79.0 -86.7
H17 -2.158 0.761 -2.439 -9.6 -28.4 -40.4
H18 -1.864 1.344 -0.958 31.2 -64.6 -1.1
H19 1.644 2.171 -0.690 -37.9 33.9 75.0
H20 2.951 1.978 -1.563 46.1 8.8 -21.0
H21 1.271 1.688 -2.305 49.0 -2.2 45.5

# P/C=C/c1ccc(Cl)cc1

Energy above the relaxed shape: 41.3 kcal/mol

atom x y z Fx Fy Fz
P1 1.904 -1.198 -3.387 -25.2 -92.3 -16.5
C2 1.093 -1.111 -1.838 -19.5 114.2 44.1
C3 0.672 0.080 -1.163 82.8 -35.8 -173.2
C4 -0.091 0.137 -0.039 -9.9 144.4 50.7
C5 -0.572 -0.836 0.692 -95.1 -102.6 70.6
C6 -1.410 -0.651 1.898 59.3 -13.8 -42.0
C7 -1.461 0.632 2.427 -44.5 -76.2 19.8
Cl8 -2.362 0.885 3.891 4.0 2.6 -0.4
C9 -1.014 1.663 1.709 48.4 52.9 -49.6
C10 -0.301 1.491 0.504 -5.5 -21.7 5.7
H11 2.239 0.021 -3.579 25.1 85.2 -6.6
H12 3.149 -1.705 -3.004 6.7 1.0 2.8
H13 0.725 -1.952 -1.395 -10.9 -60.1 21.6
H14 0.914 1.019 -1.848 -12.1 -35.4 50.3
H15 -0.619 -1.869 0.268 9.2 18.7 13.5
H16 -1.769 -1.571 2.362 -2.8 15.1 1.6
H17 -1.136 2.623 2.159 0.7 16.4 -3.4
H18 0.136 2.347 -0.043 -10.7 -12.6 11.1